**Bonds broken and formed, calculated (gas phase, 298.15 K, bond dissociation enthalpies in kcal/mol, ±0.5 kcal/mol)**

CC(C)CC=CCN(C)C + S → CC(C)CC=CCS + CNC
Broken: C-N in CC(C)CC=CCN(C)C 65.3, S-H in S 90.9
Formed: C-S in CC(C)CC=CCS 60.6, N-H in CNC 93.8
ΔH = 156.2 - 154.4 = 1.8 kcal/mol